Calculated isomers (isolated molecules, 298.15 K):

**C9H11NO (±0.9 kJ/mol)**

isomer: enthalpy above the lowest of these (kJ/mol)
- C#CCC/N=C(\CC#C)OC: 0
- C#CCC/N=C(/CC#C)OC: 18

**C3H6N2S (±1.2 kJ/mol)**

- N#CC[C@@H](N)S: 0
- N#C[C@@H](N)CS: 11
- C[C@@](N)(S)C#N: 14
- N#C[C@@H](S)CN: 19
- N/C=C\C=N\S: 72
- S[C@@H]1CCN=N1: 103
- N/N=C/C=C\S: 134
- CSC(C)=[N+]=[N-]: 148

**C8H13NO (±1.9 kJ/mol)**

- C=C(/C=C/C(C)C)C(N)=O: 0
- C=C(C)C(=C)CO/C=C\N: 159
- C=C/C=C/OCC(=C)CN: 176
- C=C(N)CO/C=C\C1CC1: 189

**C4H6O2S2 (±1.5 kJ/mol)**

- O=C1O[C@@H](S)C[C@@H]1S: 0
- COC(=O)CC(=S)S: 40
- CC(=O)OC(=S)CS: 40
- COC(=O)C(=S)CS: 74
- O=S1(=O)CCC=C1S: 97
- C[S@@](=O)C(=S)CC=O: 176
- CS(=O)(=O)CC#CS: 219
- CS(=O)(=O)C#CCS: 257

**C10H16N4O (±1 kJ/mol)**

- CC[C@@H]1CC[C@@H](C(=O)c2nc[nH]n2)NC1: 0
- CC[C@@H]1CC[C@H](C(=O)c2nc[nH]n2)NC1: 13

**C2H3N3S2 (±1.4 kJ/mol)**

- CSc1nnsn1: 0
- CSc1nnns1: 48

**C9H18O2S (±0.9 kJ/mol)**

- CC[C@@H]1CCC[C@H](S(C)(=O)=O)C1: 0
- CC[C@@H]1CCC[C@@H](S(C)(=O)=O)C1: 7

**C12H16N4O3S2 (±4 kJ/mol)**

- CN(C)c1cn(CSc2cccc(S(N)(=O)=O)c2)c(O)n1: 0
- O=[N+]([O-])[C@@H](c1cnc2c(n1)CCOC2)[C@H]1CCN[C@@H](S)S1: 290